# Reaction thermochemistry, computed (isolated molecules, 298.15 K, ±0.03 eV)

reaction: type, reaction enthalpy (eV), ΔG (eV), log10 K
CS(=O)CC(=O)C(O)S + NO = CS(=O)CC(=NO)C(O)S + O: oxime formation, -0.538, -0.455, 7.7
CSC(O)C(C)=O + [H][H] = CSC(O)C(C)O: hydrogenation of the C=O bond, -0.635, -0.230, 3.9
CSCC(=O)C(O)CCl + O = CSCC(O)(O)C(O)CCl: hydration of the carbonyl group, -0.346, 0.162, -2.7
C[Si](C)(C)CC(=O)C(O)c1ccc(F)cc1 + CN = CN=C(C[Si](C)(C)C)C(O)c1ccc(F)cc1 + O: imine formation with methylamine, -0.057, 0.034, -0.6
Cc1ccc(CC(=O)C(O)C(=O)O)cc1 = Cc1ccc(CC(=O)C(=O)C(=O)O)cc1 + [H][H]: loss of hydrogen from the alcohol, 1.317, 0.899, -15.2
Cc1ccc(CC(=O)C(O)[SiH3])cc1 + O[N+](=O)[O-] = Cc1ccc(CC(=O)C(O)[SiH3])cc1[N+](=O)[O-] + O: nitration of the aromatic ring with nitric acid, -1.212, -1.122, 19.0
N#CC(O)C(=O)CCF + C#N = N#CC(O)C(O)(C#N)CCF: addition of hydrogen cyanide to the carbonyl group, -0.485, 0.033, -0.6
N#CC(O)C(=O)CO + O = N#CC(O)C(O)(O)CO: hydration of the carbonyl group, -0.451, 0.067, -1.1